**Bond strengths (computed, isolated molecules, 298.15 K, some bonds left out, ±0.02 eV)**

**CNC(=O)OCCl**

bond: radicals formed | bond dissociation enthalpy (eV)
N-H: C[N]C(=O)OCCl + [H] | 4.633
C-N: C[NH] + O=[C]OCCl | 4.414
C-H: CNC(=O)O[CH]Cl + [H] | 4.210
C-O: CN[C]=O + [O]CCl | 4.121
C-N: [CH3] + [NH]C(=O)OCCl | 4.118
C-H: [CH2]NC(=O)OCCl + [H] | 4.092
C-O: CNC([O])=O + [CH2]Cl | 3.701
C-Cl: [CH2]OC(=O)NC + [Cl] | 3.533

**C=CC1COC(S)C1**

C-H: [CH]=CC1COC(S)C1 + [H] | 4.843
C-H: C=[C]C1COC(S)C1 + [H] | 4.714
C-C: [CH]=C + SC1C[CH]CO1 | 4.281
C-H: C=CC1[CH]C(S)OC1 + [H] | 4.234
C-H: C=CC1[CH]OC(S)C1 + [H] | 4.108
C-H: C=CC1CO[C](S)C1 + [H] | 3.993
S-H: C=CC1COC([S])C1 + [H] | 3.808
C-H: C=C[C]1COC(S)C1 + [H] | 3.607
C-S: C=CC1C[CH]OC1 + [SH] | 3.094

**N#CC(O)CC(=O)O**

O-H: N#CC(O)CC([O])=O + [H] | 4.908
C-C: [C]#N + O=C(O)C[CH]O | 4.851
C-O: N#CC(O)C[C]=O + [OH] | 4.829
O-H: N#CC([O])CC(=O)O + [H] | 4.793
C-H: N#CC(O)[CH]C(=O)O + [H] | 4.282
C-C: [CH2]C(O)C#N + O=[C]O | 4.125
C-O: N#C[CH]CC(=O)O + [OH] | 3.745
C-H: N#C[C](O)CC(=O)O + [H] | 3.741
C-C: N#C[CH]O + [CH2]C(=O)O | 3.263

**CC(=O)OC(C)(O)C#N**

O-H: CC(=O)OC(C)([O])C#N + [H] | 4.880
C-C: C[C](O)OC(C)=O + [C]#N | 4.807
C-H: [CH2]C(O)(C#N)OC(C)=O + [H] | 4.574
C-O: C[C]=O + CC([O])(O)C#N | 4.448
C-H: [CH2]C(=O)OC(C)(O)C#N + [H] | 4.277
C-C: [CH3] + CC(O)(C#N)O[C]=O | 4.194
C-O: C[C](C#N)OC(C)=O + [OH] | 4.081
C-C: CC(=O)O[C](O)C#N + [CH3] | 3.727
C-O: CC([O])=O + C[C](O)C#N | 3.468

**C=CC=C(C=O)C(=C)C**

C-C: [CH]=C + [CH]=C(C=O)C(=C)C | 5.085
C-C: C=CC=[C]C=O + C=[C]C | 4.893
C-H: [CH]=C(C)C(C=O)=CC=C + [H] | 4.866
C-H: [CH]=CC=C(C=O)C(=C)C + [H] | 4.849
C-H: C=C[C]=C(C=O)C(=C)C + [H] | 4.485
C-H: C=[C]C=C(C=O)C(=C)C + [H] | 4.173
C-H: C=CC=C([C]=O)C(=C)C + [H] | 3.914
C-H: [CH2]C(=C)C(C=O)=CC=C + [H] | 3.863
C-C: C=CC=[C]C(=C)C + [CH]=O | 3.818
C-C: C=[C]C(C=O)=CC=C + [CH3] | 3.687

**C1CC2OCCC2CO1**

C-H: [CH]1COCC2CCOC12 + [H] | 4.378
C-H: C1CC2OCC[C]2CO1 + [H] | 4.285
C-H: [CH]1COC2CCOCC12 + [H] | 4.271
C-H: [CH]1CC2OCCC2CO1 + [H] | 4.195
C-H: [CH]1OCCC2OCCC12 + [H] | 4.166
C-H: C1C[C]2OCCC2CO1 + [H] | 4.070
C-H: [CH]1CC2COCCC2O1 + [H] | 4.050

**C[Si](C)(C)C1CC1=O**

C-H: [CH2][Si](C)(C)C1CC1=O + [H] | 4.398
C-Si: [CH3] + C[Si](C)C1CC1=O | 4.008

**C[SiH3]**

C-H: [CH2][SiH3] + [H] | 4.401
Si-H: C[SiH2] + [H] | 4.020
C-Si: [CH3] + [SiH3] | 3.852